Distorted molecules: calculated positions (Å) and forces (eV/Å, ±0.009); atoms in the order of the SMILES, hydrogens last

C=C(/C=C/NC(C)=O)S(C)(=O)=O

Energy above the relaxed shape: 0.490 eV

atom x y z Fx Fy Fz
C1 -0.004 2.630 0.893 -2.106 0.074 -3.187
C2 -0.004 1.369 1.277 0.546 0.288 1.333
C3 -0.548 0.242 0.612 0.160 -0.905 -2.600
C4 -0.406 0.089 -0.737 -1.120 -1.271 0.516
N5 -0.958 -1.003 -1.459 0.310 0.626 0.545
C6 -0.790 -1.163 -2.829 -0.152 -0.109 2.104
C7 -1.395 -2.383 -3.383 0.989 -1.263 -0.934
O8 -0.163 -0.365 -3.451 0.883 1.103 -1.349
S9 0.706 1.039 2.863 3.880 3.780 -1.413
C10 2.253 0.218 2.443 -1.030 -0.282 0.721
O11 1.068 2.301 3.489 -0.438 -1.050 -0.534
O12 -0.107 0.140 3.512 -2.731 -2.993 2.184
H13 -0.578 2.881 -0.067 1.005 -0.279 1.474
H14 0.405 3.411 1.433 0.868 1.209 1.033
H15 -0.993 -0.543 1.177 -0.333 -0.368 0.464
H16 0.095 0.769 -1.388 0.321 0.448 -0.136
H17 -1.493 -1.699 -0.976 -0.060 0.001 0.228
H18 -0.619 -3.183 -3.510 -0.545 0.762 0.228
H19 -2.197 -2.793 -2.817 -0.628 -0.210 0.543
H20 -1.731 -2.143 -4.371 -0.290 0.032 -0.533
H21 1.985 -0.652 1.854 0.150 -0.114 -0.087
H22 2.865 0.904 1.901 0.417 0.362 -0.273
H23 2.701 -0.086 3.399 -0.098 0.156 -0.326

Bond to hydrogen, length, relaxed length, force on H away from its neighbour:
C1–H13 1.146 1.081 -1.799
C1–H14 1.034 1.080 1.796
C3–H15 1.065 1.083 0.657
C4–H16 1.066 1.081 0.520
N5–H17 1.002 1.005 0.141
C7–H18 1.122 1.089 -0.946
C7–H19 1.064 1.088 0.843
C7–H20 1.071 1.085 0.590
C10–H21 1.084 1.086 0.102
C10–H22 1.067 1.087 0.610
C10–H23 1.099 1.088 -0.367

C=C/C=C(\C)CC#N

Energy above the relaxed shape: 1.493 eV

atom x y z Fx Fy Fz
C1 2.332 -0.188 1.924 -2.263 -0.273 -2.465
C2 1.583 -0.426 0.791 3.391 -2.289 0.795
C3 0.340 0.110 0.523 -2.369 2.936 2.519
C4 -0.443 -0.046 -0.527 -0.491 -0.543 -1.588
C5 -0.111 -0.955 -1.689 -5.000 0.541 1.932
C6 -1.779 0.628 -0.703 1.598 3.277 0.496
C7 -2.144 1.566 0.447 3.766 -10.195 -11.986
N8 -2.403 2.249 1.221 -3.468 9.138 10.487
H9 3.239 -0.657 2.064 1.738 -0.937 0.176
H10 1.980 0.414 2.709 -0.485 0.914 0.711
H11 1.944 -1.214 0.065 -0.026 1.127 0.872
H12 -0.056 0.808 1.348 0.606 -0.974 -1.269
H13 -0.929 -1.715 -1.772 0.498 0.524 -0.029
H14 0.713 -1.457 -1.519 4.218 -2.318 0.530
H15 -0.104 -0.432 -2.568 0.245 1.307 -2.335
H16 -2.497 -0.100 -0.806 -1.891 -1.542 -0.174
H17 -1.769 1.236 -1.672 -0.068 -0.692 1.331

Bond to hydrogen, length, relaxed length, force on H away from its neighbour:
C1–H9 1.031 1.081 1.980
C1–H10 1.050 1.082 1.218
C2–H11 1.131 1.081 -1.354
C3–H12 1.151 1.085 -1.709
C5–H13 1.120 1.092 -0.717
C5–H14 0.980 1.084 4.827
C5–H15 1.023 1.092 2.677
C6–H16 1.028 1.092 2.431
C6–H17 1.144 1.093 -1.496

CC(C)C[C@H](O)[C@@H](O)P(C)C

Energy above the relaxed shape: 1.186 eV

atom x y z Fx Fy Fz
C1 -2.640 -2.351 -1.511 1.667 -1.497 -0.775
C2 -1.185 -2.100 -1.046 -2.266 0.951 -0.114
C3 -0.306 -2.102 -2.252 2.077 -1.564 0.372
C4 -1.220 -0.779 -0.280 5.160 0.855 -4.845
C5 0.159 -0.278 0.230 -1.610 -1.659 1.829
O6 0.670 -1.324 1.104 -1.827 -0.317 -0.573
C7 -0.005 1.007 1.009 2.542 -0.561 1.505
O8 -0.718 0.838 2.245 -0.383 1.690 -1.695
P9 1.796 1.583 1.508 -1.068 -1.454 -0.261
C10 1.314 3.071 2.346 -1.277 2.546 -0.116
C11 2.329 2.228 -0.094 2.607 -0.895 -0.698
H12 -2.686 -3.351 -1.979 -0.006 0.397 0.000
H13 -2.924 -1.630 -2.264 -0.337 0.308 0.122
H14 -3.262 -2.418 -0.670 -1.242 0.404 0.973
H15 -0.923 -2.829 -0.316 0.445 -0.948 0.216
H16 0.734 -2.037 -1.883 -0.160 0.273 -0.436
H17 -0.482 -1.309 -2.956 -0.274 0.393 -0.221
H18 -0.304 -3.089 -2.790 -0.402 0.907 0.416
H19 -1.853 -0.729 0.450 -3.794 -0.215 4.318
H20 -1.503 -0.002 -0.998 -0.226 0.082 -0.058
H21 0.844 -0.192 -0.556 0.917 0.556 -1.380
H22 1.505 -1.117 1.479 1.153 0.718 0.272
H23 -0.413 1.757 0.379 -0.835 0.863 -0.243
H24 -0.502 -0.027 2.516 0.379 -1.685 0.593
H25 2.221 3.631 2.642 -0.472 -0.144 -0.113
H26 0.675 3.760 1.635 1.168 -1.158 1.361
H27 0.708 2.884 3.263 0.496 -0.047 -0.766
H28 3.291 2.800 0.017 -1.000 -0.173 0.099
H29 2.673 1.396 -0.779 -0.675 0.636 0.724
H30 1.606 2.814 -0.597 -0.758 0.740 -0.503

Bond to hydrogen, length, relaxed length, force on H away from its neighbour:
C1–H12 1.105 1.091 -0.359
C1–H13 1.081 1.093 0.209
C1–H14 1.048 1.090 1.492
C2–H15 1.064 1.091 0.907
C3–H16 1.105 1.089 -0.280
C3–H17 1.075 1.092 0.480
C3–H18 1.124 1.090 -0.996
C4–H19 0.968 1.092 5.729
C4–H20 1.095 1.095 0.155
C5–H21 1.046 1.095 1.683
O6–H22 0.938 0.963 1.293
C7–H23 1.061 1.093 1.075
O8–H24 0.932 0.965 1.824
C10–H25 1.106 1.089 -0.490
C10–H26 1.178 1.092 -2.132
C10–H27 1.115 1.087 -0.892
C11–H28 1.125 1.089 -0.934
C11–H29 1.131 1.089 -1.111
C11–H30 1.058 1.092 1.167

C=C[C@H](N/C=C\B(O)O)c1ccncc1

Energy above the relaxed shape: 2.463 eV

atom x y z Fx Fy Fz
C1 -1.641 -2.699 -0.697 -0.836 1.290 -2.055
C2 -1.732 -1.464 -1.261 1.607 -0.059 3.231
C3 -1.209 -0.092 -0.505 -2.279 -4.330 -1.099
N4 -0.213 0.417 -1.323 -1.575 6.493 1.137
C5 0.060 1.802 -1.000 6.063 -1.381 -3.008
C6 1.364 2.433 -1.300 -5.448 -5.670 0.668
B7 2.557 1.702 -1.783 -0.611 -4.667 -0.188
O8 2.578 0.235 -1.922 -0.531 1.562 0.288
O9 3.704 2.226 -2.085 2.891 1.768 -0.784
C10 -0.881 -0.394 0.903 -1.507 0.475 1.994
C11 -1.909 -0.472 1.889 -1.674 -0.611 -2.248
C12 -1.614 -0.751 3.220 0.526 1.328 -2.382
N13 -0.375 -0.781 3.618 0.692 -1.080 0.886
C14 0.544 -0.755 2.661 4.563 -0.644 6.250
C15 0.405 -0.524 1.401 0.120 1.215 -6.233
H16 -1.928 -3.594 -1.253 0.098 0.357 0.112
H17 -1.357 -2.827 0.304 0.430 -0.117 1.166
H18 -1.996 -1.295 -2.257 -0.465 0.148 -1.377
H19 -2.089 0.524 -0.556 -0.237 0.625 0.084
H20 0.585 -0.035 -1.551 2.872 -2.284 -0.712
H21 -0.696 2.378 -0.604 -1.768 0.875 0.785
H22 1.383 3.404 -1.134 0.073 4.421 0.831
H23 3.412 -0.170 -2.217 -0.551 0.807 0.230
H24 3.750 3.180 -2.029 0.023 0.007 0.015
H25 -3.007 -0.424 1.534 1.840 0.040 0.678
H26 -2.352 -0.744 3.932 -1.709 -0.223 1.629
H27 1.621 -0.860 3.087 -1.847 0.216 -0.810
H28 1.262 -0.327 0.704 -0.761 -0.562 0.913

Bond to hydrogen, length, relaxed length, force on H away from its neighbour:
C1–H16 1.092 1.081 -0.375
C1–H17 1.048 1.080 1.244
C2–H18 1.044 1.084 1.455
C3–H19 1.075 1.095 0.548
N4–H20 0.945 1.010 3.689
C5–H21 1.030 1.086 2.090
C6–H22 0.985 1.083 4.498
O8–H23 0.973 0.959 -0.878
O9–H24 0.957 0.957 0.009
C11–H25 1.155 1.082 -1.956
C12–H26 1.025 1.083 2.359
C14–H27 1.163 1.082 -2.027
C15–H28 1.122 1.082 -1.247